Enthalpies of homolysis (computed, gas phase, 298.15 K, ±0.5 kcal/mol):

**CCC1CC(CN)CO1**

bond	radicals formed	enthalpy of homolysis (kcal/mol)
C-C	methyl radical ([CH3]) + [CH2]C1CC(CN)CO1	91.1
C-C	ethyl radical ([CH2]C) + NCC1C[CH]OC1	85.3
C-C	CCC1C[CH]CO1 + [CH2]N	80.4
C-N	[CH2]C1COC(CC)C1 + amino radical ([NH2])	85.7
C-H	[CH2]CC1CC(CN)CO1 + hydrogen atom ([H])	101.9
C-H	C[CH]C1CC(CN)CO1 + hydrogen atom ([H])	100.0
C-H	CC[C]1CC(CN)CO1 + hydrogen atom ([H])	92.9
C-H	CCC1[CH]C(CN)CO1 + hydrogen atom ([H])	98.8
C-H	CCC1C[C](CN)CO1 + hydrogen atom ([H])	96.9
C-H	CCC1CC([CH]N)CO1 + hydrogen atom ([H])	91.0
N-H	CCC1CC(C[NH])CO1 + hydrogen atom ([H])	100.1
C-H	CCC1CC(CN)[CH]O1 + hydrogen atom ([H])	93.6

**ClCN=CCc1ccccc1**

bond	radicals formed	enthalpy of homolysis (kcal/mol)
C-Cl	chlorine atom ([Cl]) + [CH2]N=CCc1ccccc1	72.1
C-N	[CH2]Cl + [N]=CCc1ccccc1	73.0
C-C	[CH]=NCCl + benzyl radical ([CH2]c1ccccc1)	79.9
C-C	[CH2]C=NCCl + phenyl radical ([c]1ccccc1)	89.2
C-H	Cl[CH]N=CCc1ccccc1 + hydrogen atom ([H])	85.5
C-H	ClCN=[C]Cc1ccccc1 + hydrogen atom ([H])	98.6
C-H	ClCN=C[CH]c1ccccc1 + hydrogen atom ([H])	81.4
C-H	ClCN=CCc1[c]cccc1 + hydrogen atom ([H])	112.6
C-H	ClCN=CCc1c[c]ccc1 + hydrogen atom ([H])	112.6
C-H	ClCN=CCc1cc[c]cc1 + hydrogen atom ([H])	112.9